Computed isomers (gas phase, 298.15 K, ±0.011 eV)

**C9H8O4S**

{"isomer": "O=C(/C=C/[C@@H](O)C(=O)O)c1cccs1", "relative_enthalpy_ev": 0.199}
{"isomer": "O=C(/C=C\\[C@@H](O)C(=O)O)c1cccs1", "relative_enthalpy_ev": 0.000}

**C10H14ClFN4O3S2**

{"isomer": "N[C@@](Cl)(O[C@](F)([C@@H]1CCSC1)S(N)(=O)=O)c1cnccn1", "relative_enthalpy_ev": 0.012}
{"isomer": "N[C@@](Cl)(O[C@@](F)([C@H]1CCSC1)S(N)(=O)=O)c1cnccn1", "relative_enthalpy_ev": 0.000}
{"isomer": "N[C@@](Cl)(O[C@](F)([C@H]1CCSC1)S(N)(=O)=O)c1cnccn1", "relative_enthalpy_ev": 0.061}
{"isomer": "N[C@@](Cl)(O[C@@](F)([C@@H]1CCSC1)S(N)(=O)=O)c1cnccn1", "relative_enthalpy_ev": 0.113}

**C8H16BrN**

{"isomer": "CN(C)[C@@H]1CCCC[C@@H]1Br", "relative_enthalpy_ev": 0.000}
{"isomer": "CN(C)[C@@H]1CCCC[C@H]1Br", "relative_enthalpy_ev": 0.006}

**C9H12BrClN4O2**

{"isomer": "O=C(Cn1ncnn1)[C@@H]1CCC[C@@H]1O[C@H](Cl)Br", "relative_enthalpy_ev": 0.031}
{"isomer": "O=C(Cn1ncnn1)[C@@H]1CCC[C@H]1O[C@@H](Cl)Br", "relative_enthalpy_ev": 0.005}
{"isomer": "O=C(Cn1ncnn1)[C@@H]1CCC[C@H]1O[C@H](Cl)Br", "relative_enthalpy_ev": 0.000}
{"isomer": "O=C(Cn1ncnn1)[C@@H]1CCC[C@@H]1O[C@@H](Cl)Br", "relative_enthalpy_ev": 0.045}